Effects of one substituent, computed (isolated molecules, 298.15 K, machine-learned potential, ±0.6 kcal/mol)

Bond dissociation enthalpy

substituent	molecule	product	bond dissociation enthalpy (kcal/mol)
tert-butyl	CC(C)(C)c1ncccc1S	CC(C)(C)c1ncc[c]c1S + [H]	111.2
ethyl	CCc1ncccc1S	CCc1ncc[c]c1S + [H]	111.8
phenyl	Sc1cccnc1-c1ccccc1	Sc1[c]ccnc1-c1ccccc1 + [H]	112.5
H	Sc1cccnc1	Sc1[c]ccnc1 + [H]	112.5
methyl	Cc1ncccc1S	Cc1ncc[c]c1S + [H]	112.6
cyclopropyl	Sc1cccnc1C1CC1	Sc1[c]ccnc1C1CC1 + [H]	112.6
aminomethyl	NCc1ncccc1S	NCc1ncc[c]c1S + [H]	112.8
bromo	Sc1cccnc1Br	Sc1[c]ccnc1Br + [H]	112.8
vinyl	C=Cc1ncccc1S	C=Cc1ncc[c]c1S + [H]	112.8
ethynyl	C#Cc1ncccc1S	C#Cc1ncc[c]c1S + [H]	112.9
amino	Nc1ncccc1S	Nc1ncc[c]c1S + [H]	112.9
chloro	Sc1cccnc1Cl	Sc1[c]ccnc1Cl + [H]	113.0
methoxycarbonyl	COC(=O)c1ncccc1S	COC(=O)c1ncc[c]c1S + [H]	113.0
methoxy	COc1ncccc1S	COc1ncc[c]c1S + [H]	113.0
acetoxy	CC(=O)Oc1ncccc1S	CC(=O)Oc1ncc[c]c1S + [H]	113.1
carbamoyl	NC(=O)c1ncccc1S	NC(=O)c1ncc[c]c1S + [H]	113.1
methylsulfonyl	CS(=O)(=O)c1ncccc1S	CS(=O)(=O)c1ncc[c]c1S + [H]	113.2
acetamido	CC(=O)Nc1ncccc1S	CC(=O)Nc1ncc[c]c1S + [H]	113.3
carboxy	O=C(O)c1ncccc1S	O=C(O)c1ncc[c]c1S + [H]	113.4
fluoro	Fc1ncccc1S	Fc1ncc[c]c1S + [H]	113.5

Deprotonation enthalpy

substituent	molecule	product	deprotonation enthalpy (kcal/mol)
methylsulfonyl	CS(=O)(=O)c1cccc(C(=O)NCF)c1	CS(=O)(=O)c1cccc(C(=O)[N-]CF)c1	337.6
trifluoromethyl	O=C(NCF)c1cccc(C(F)(F)F)c1	O=C([N-]CF)c1cccc(C(F)(F)F)c1	339.0
acetyl	CC(=O)c1cccc(C(=O)NCF)c1	CC(=O)c1cccc(C(=O)[N-]CF)c1	340.1
mercapto	O=C(NCF)c1cccc(S)c1	O=C([N-]CF)c1cccc(S)c1	340.6
methoxycarbonyl	COC(=O)c1cccc(C(=O)NCF)c1	COC(=O)c1cccc(C(=O)[N-]CF)c1	342.3
methylthio	CSc1cccc(C(=O)NCF)c1	CSc1cccc(C(=O)[N-]CF)c1	342.3
vinyl	C=Cc1cccc(C(=O)NCF)c1	C=Cc1cccc(C(=O)[N-]CF)c1	342.6
ethynyl	C#Cc1cccc(C(=O)NCF)c1	C#Cc1cccc(C(=O)[N-]CF)c1	342.7
acetamido	CC(=O)Nc1cccc(C(=O)NCF)c1	CC(=O)Nc1cccc(C(=O)[N-]CF)c1	342.8
acetoxy	CC(=O)Oc1cccc(C(=O)NCF)c1	CC(=O)Oc1cccc(C(=O)[N-]CF)c1	342.9
hydroxy	O=C(NCF)c1cccc(O)c1	O=C([N-]CF)c1cccc(O)c1	344.4
aminomethyl	NCc1cccc(C(=O)NCF)c1	NCc1cccc(C(=O)[N-]CF)c1	344.8
benzyl	O=C(NCF)c1cccc(Cc2ccccc2)c1	O=C([N-]CF)c1cccc(Cc2ccccc2)c1	345.2
methoxy	COc1cccc(C(=O)NCF)c1	COc1cccc(C(=O)[N-]CF)c1	345.4
H	O=C(NCF)c1ccccc1	O=C([N-]CF)c1ccccc1	345.7
isopropyl	CC(C)c1cccc(C(=O)NCF)c1	CC(C)c1cccc(C(=O)[N-]CF)c1	345.9
tert-butyl	CC(C)(C)c1cccc(C(=O)NCF)c1	CC(C)(C)c1cccc(C(=O)[N-]CF)c1	346.0
methyl	Cc1cccc(C(=O)NCF)c1	Cc1cccc(C(=O)[N-]CF)c1	346.6
amino	Nc1cccc(C(=O)NCF)c1	Nc1cccc(C(=O)[N-]CF)c1	347.5
dimethylamino	CN(C)c1cccc(C(=O)NCF)c1	CN(C)c1cccc(C(=O)[N-]CF)c1	348.0

Hydrolysis of the C(=O)-N bond with O

substituent	molecule	product	reaction enthalpy (kcal/mol)
chloro	N#CCC(=O)NCCl	N#CCC(=O)O + NCCl	4.5
cyano	N#CCNC(=O)CC#N	N#CCC(=O)O + N#CCN	5.9
nitro	N#CCC(=O)NC[N+](=O)[O-]	N#CCC(=O)O + NC[N+](=O)[O-]	6.2
methylsulfonyl	CS(=O)(=O)CNC(=O)CC#N	CS(=O)(=O)CN + N#CCC(=O)O	7.3
methoxy	COCNC(=O)CC#N	COCN + N#CCC(=O)O	7.6
ethynyl	C#CCNC(=O)CC#N	C#CCN + N#CCC(=O)O	7.9
carboxy	N#CCC(=O)NCC(=O)O	N#CCC(=O)O + NCC(=O)O	8.6
mercapto	N#CCC(=O)NCS	N#CCC(=O)O + NCS	8.6
hydroxy	N#CCC(=O)NCO	N#CCC(=O)O + NCO	9.1
formyl	N#CCC(=O)NCC=O	N#CCC(=O)O + NCC=O	9.2
hydroxymethyl	N#CCC(=O)NCCO	N#CCC(=O)O + NCCO	9.4
dimethylamino	CN(C)CNC(=O)CC#N	CN(C)CN + N#CCC(=O)O	10.1
phenyl	N#CCC(=O)NCc1ccccc1	N#CCC(=O)O + NCc1ccccc1	10.5
cyclopropyl	N#CCC(=O)NCC1CC1	N#CCC(=O)O + NCC1CC1	10.7
methyl	CCNC(=O)CC#N	CCN + N#CCC(=O)O	10.8
benzyl	N#CCC(=O)NCCc1ccccc1	N#CCC(=O)O + NCCc1ccccc1	10.8
cyclobutyl	N#CCC(=O)NCC1CCC1	N#CCC(=O)O + NCC1CCC1	10.9
ethyl	CCCNC(=O)CC#N	CCCN + N#CCC(=O)O	11.0
isopropyl	CC(C)CNC(=O)CC#N	CC(C)CN + N#CCC(=O)O	11.4
tert-butyl	CC(C)(C)CNC(=O)CC#N	CC(C)(C)CN + N#CCC(=O)O	11.6